Computed positions (Å), relaxed positions (Å), forces (eV/Å, ±0.009) and work on the way back, half of force times distance (eV), distorted molecules. Atoms in the order of the SMILES, hydrogens last

CS(=O)(=O)C#CCBr

13
positions, relaxed positions, forces, work
C -1.052 -1.277 1.602 -1.088 -1.182 1.613 -1.114 2.386 3.127 0.151
S -0.171 -1.712 0.116 -0.312 -1.694 0.120 -4.782 9.205 4.959 0.430
O 0.886 -2.431 0.503 0.829 -2.486 0.441 6.873 -3.921 0.587 -0.106
O -1.253 -2.110 -0.577 -1.310 -2.185 -0.774 -4.346 -3.217 -6.126 0.848
C 0.144 0.082 -0.384 0.253 -0.193 -0.500 -5.066 -11.224 5.850 0.928
C 0.750 0.807 -0.991 0.650 0.863 -0.930 6.914 10.162 -6.058 -0.246
C 1.329 2.119 -1.532 1.133 2.122 -1.455 -11.868 -2.110 4.625 1.338
Br 0.670 3.533 -0.274 0.673 3.583 -0.254 0.743 -0.427 -0.403 -0.014
H -0.193 -0.659 2.323 -0.344 -0.720 2.255 -2.749 -2.073 -1.495 0.322
H -1.992 -0.453 1.391 -1.895 -0.497 1.373 2.938 -2.275 0.226 0.191
H -1.662 -2.243 2.087 -1.478 -2.091 2.067 2.239 2.430 -1.131 0.402
H 2.220 2.085 -1.628 2.213 2.126 -1.545 11.157 0.153 -1.255 -0.088
H 0.717 2.302 -2.316 0.676 2.354 -2.411 -0.937 0.911 -2.906 0.181

Sum of the work: 4.336 eV. Energy above the relaxed shape: 4.738 eV

Brc1ccc(Br)[nH]1

10
positions, relaxed positions, forces, work
Br 0.613 -2.892 0.480 0.613 -2.892 0.480 0.013 -0.031 0.017 0.000
C 0.196 -1.125 0.075 0.196 -1.125 0.075 0.056 -0.867 -0.183 0.000
C -0.335 -0.573 -1.058 -0.335 -0.573 -1.058 -0.065 0.242 -0.075 0.000
C -0.446 0.829 -0.821 -0.446 0.829 -0.821 0.656 -0.841 1.345 0.000
C 0.055 0.960 0.488 0.024 1.054 0.444 -2.255 6.743 -3.160 0.421
Br 0.170 2.632 1.417 0.170 2.632 1.417 0.054 -0.850 -0.202 0.000
N 0.417 -0.136 0.994 0.417 -0.136 0.994 1.437 -4.353 2.032 0.000
H -0.612 -1.106 -1.949 -0.612 -1.106 -1.949 0.008 -0.062 -0.008 0.000
H -0.824 1.576 -1.494 -0.824 1.576 -1.494 0.067 0.133 0.216 0.000
H 0.796 -0.262 1.914 0.796 -0.262 1.914 0.030 -0.114 0.019 0.000

Sum of the work: 0.421 eV. Energy above the relaxed shape: 0.389 eV

COC[C@H](O)C(=O)Cc1ccc(C#N)cc1

29
positions, relaxed positions, forces, work
C -1.570 -2.420 -0.382 -1.547 -2.411 -0.344 1.717 -0.060 2.205 0.061
O -1.597 -1.407 0.658 -1.593 -1.409 0.650 -0.286 -0.243 -0.863 0.003
C -2.221 -0.221 0.180 -2.220 -0.244 0.171 -0.784 -1.301 -0.353 0.016
C -2.251 0.816 1.272 -2.259 0.798 1.285 -0.846 -1.973 1.097 0.028
O -3.222 1.730 1.006 -3.232 1.751 0.969 -0.804 1.431 -0.406 0.027
C -0.952 1.439 1.434 -0.920 1.481 1.502 1.879 4.216 1.716 0.177
O -0.856 2.704 1.429 -0.856 2.691 1.419 -0.533 -2.955 -0.477 0.022
C 0.267 0.655 1.800 0.303 0.647 1.804 0.614 -1.896 0.215 0.019
C 1.126 0.406 0.556 1.116 0.414 0.549 -0.506 0.985 0.352 0.005
C 1.479 -0.856 0.153 1.485 -0.880 0.183 0.042 -2.339 0.353 0.033
C 2.227 -1.108 -1.004 2.244 -1.106 -0.957 -0.124 0.470 1.436 0.033
C 2.673 -0.010 -1.723 2.638 -0.026 -1.749 -0.015 -0.331 -1.254 0.019
C 3.404 -0.246 -2.933 3.418 -0.251 -2.930 1.611 -0.353 -1.659 0.010
N 4.068 -0.450 -3.883 4.048 -0.434 -3.885 -1.249 0.353 1.560 0.014
C 2.314 1.278 -1.397 2.274 1.273 -1.390 -1.745 -0.448 3.044 0.047
C 1.535 1.484 -0.209 1.520 1.487 -0.247 0.606 1.036 -1.550 0.026
H -1.050 -3.281 0.117 -1.069 -3.282 0.095 -0.654 0.642 -0.692 0.014
H -2.543 -2.689 -0.703 -2.554 -2.680 -0.672 -1.058 -0.237 -0.237 0.001
H -0.967 -2.090 -1.211 -0.968 -2.077 -1.211 0.200 0.206 -0.419 0.001
H -1.699 0.129 -0.710 -1.695 0.151 -0.708 -0.031 0.200 -0.185 0.002
H -3.286 -0.439 -0.065 -3.257 -0.448 -0.116 0.626 0.208 -0.069 0.010
H -2.517 0.228 2.226 -2.513 0.272 2.215 0.607 0.775 -0.981 0.024
H -2.796 2.609 1.002 -2.791 2.610 1.031 -0.150 -0.438 0.092 0.001
H -0.019 -0.358 2.240 0.014 -0.309 2.234 0.353 1.409 -0.530 0.042
H 0.888 1.218 2.521 0.897 1.208 2.526 -0.593 -0.140 -0.279 -0.003
H 1.156 -1.706 0.801 1.171 -1.715 0.793 0.296 0.698 -0.758 0.002
H 2.565 -2.098 -1.253 2.530 -2.108 -1.239 -0.148 -0.178 -0.133 0.003
H 2.557 2.109 -1.966 2.585 2.105 -2.005 0.638 1.215 -1.102 0.028
H 1.214 2.519 0.044 1.235 2.492 0.031 0.338 -0.954 -0.126 0.017

Sum of the work: 0.682 eV. Energy above the relaxed shape: 0.691 eV

CP(C)/C=N\OC(=O)C[S@](C)=O

24
positions, relaxed positions, forces, work
C 1.861 1.173 -0.238 1.861 1.173 -0.238 -1.282 -3.198 1.842 0.000
P 1.211 1.157 -1.954 1.211 1.157 -1.954 -0.022 -0.146 0.147 0.000
C 1.681 2.852 -2.487 1.681 2.852 -2.487 -0.025 0.036 0.031 0.000
C -0.555 1.508 -1.638 -0.555 1.508 -1.638 0.020 0.006 -0.002 0.000
N -1.429 0.757 -1.086 -1.429 0.757 -1.086 -0.016 0.024 0.000 0.000
O -0.796 -0.465 -0.699 -0.796 -0.465 -0.699 -0.054 -0.094 0.006 0.000
C -1.604 -1.253 0.050 -1.604 -1.253 0.050 -0.005 0.086 -0.038 0.000
O -2.707 -0.981 0.425 -2.707 -0.981 0.425 0.002 -0.026 0.017 0.000
C -0.875 -2.526 0.383 -0.875 -2.526 0.383 0.039 -0.005 -0.001 0.000
S 0.013 -2.416 1.974 0.013 -2.416 1.974 -0.143 -0.159 -0.013 0.000
C -1.397 -2.060 3.023 -1.397 -2.060 3.023 0.050 0.015 0.018 0.000
O 0.837 -1.187 1.932 0.837 -1.187 1.932 0.051 0.070 0.048 0.000
H 1.406 0.041 0.479 1.511 0.302 0.313 1.516 3.730 -2.274 0.755
H 2.948 1.131 -0.300 2.948 1.131 -0.300 -0.040 -0.178 0.108 0.000
H 1.570 2.078 0.294 1.570 2.078 0.294 -0.099 -0.144 0.144 0.000
H 2.760 2.883 -2.629 2.760 2.883 -2.629 0.028 -0.003 -0.004 0.000
H 1.213 3.084 -3.442 1.213 3.084 -3.442 -0.005 -0.007 -0.003 0.000
H 1.402 3.609 -1.753 1.402 3.609 -1.753 0.005 0.000 -0.015 0.000
H -0.986 2.441 -1.993 -0.986 2.441 -1.993 -0.004 -0.005 0.002 0.000
H -1.585 -3.346 0.466 -1.585 -3.346 0.466 0.003 -0.002 0.007 0.000
H -0.106 -2.753 -0.351 -0.106 -2.753 -0.351 -0.003 0.000 -0.003 0.000
H -1.872 -1.137 2.703 -1.872 -1.137 2.703 -0.011 0.016 -0.007 0.000
H -2.098 -2.891 2.979 -2.098 -2.891 2.979 -0.003 -0.015 -0.006 0.000
H -0.994 -1.960 4.028 -0.994 -1.960 4.028 -0.003 -0.003 -0.008 0.000

Sum of the work: 0.755 eV. Energy above the relaxed shape: 1.019 eV